Bond lengths and angles, computed (gas phase, atoms numbered as in the SMILES, hydrogens last):

C#CN1CN[C@H]2[C@@H](S(=O)(=O)N[C@]3(/C=N/O)NSC[C@H]3Br)CCS[C@H]21:

bond: length (Å)
- C1#C2: 1.207
- C2-N3: 1.342
- N3-C4: 1.459
- C4-N5: 1.447
- N5-C6: 1.459
- C6-C7: 1.527
- C7-S8: 1.782
- S8=O9: 1.436
- S8=O10: 1.428
- S8-N11: 1.621
- N11-C12: 1.440
- C12-C13: 1.508
- C13=N14: 1.269
- N14-O15: 1.390
- C12-N16: 1.474
- N16-S17: 1.727
- S17-C18: 1.836
- C18-C19: 1.519
- C19-Br20: 1.939
- C7-C21: 1.529
- C21-C22: 1.535
- C22-S23: 1.806
- S23-C24: 1.810
- C24-N3: 1.462
- C24-C6: 1.551
- C19-C12: 1.550
- C1-H25: 1.060
- C4-H26: 1.088
- C4-H27: 1.101
- N5-H28: 1.011
- C6-H29: 1.097
- C7-H30: 1.092
- N11-H31: 1.010
- C13-H32: 1.085
- O15-H33: 0.960
- N16-H34: 1.017
- C18-H35: 1.087
- C18-H36: 1.086
- C19-H37: 1.086
- C21-H38: 1.090
- C21-H39: 1.089
- C22-H40: 1.088
- C22-H41: 1.088
- C24-H42: 1.091

angle: value (degrees)
- C1-C2-N3: 179.5
- C2-N3-C4: 119.1
- C2-N3-C24: 118.6
- C4-N3-C24: 109.7
- N3-C4-N5: 100.7
- C4-N5-C6: 104.9
- N5-C6-C7: 112.2
- N5-C6-C24: 102.9
- C7-C6-C24: 112.1
- C6-C7-S8: 108.5
- C6-C7-C21: 113.3
- S8-C7-C21: 111.8
- C7-S8-O9: 107.2
- C7-S8-O10: 107.9

Cc1cc(C(=O)O)n(C)c1O:

bond: length (Å)
- C1-C2: 1.495
- C2:C3: 1.407
- C3:C4: 1.384
- C4-C5: 1.443
- C5=O6: 1.213
- C5-O7: 1.354
- C4:N8: 1.387
- N8-C9: 1.453
- N8:C10: 1.350
- C10-O11: 1.353
- C10:C2: 1.385
- C1-H12: 1.092
- C1-H13: 1.088
- C1-H14: 1.092
- C3-H15: 1.076
- O7-H16: 0.964
- C9-H17: 1.085
- C9-H18: 1.085
- C9-H19: 1.085
- O11-H20: 0.960

angle: value (degrees)
- C1-C2-C3: 128.9
- C1-C2-C10: 126.0
- C3-C2-C10: 105.2
- C2-C3-C4: 108.4
- C3-C4-C5: 129.8
- C3-C4-N8: 107.9
- C5-C4-N8: 122.3
- C4-C5-O6: 126.3
- C4-C5-O7: 111.9
- O6-C5-O7: 121.8
- C4-N8-C9: 127.7
- C4-N8-C10: 107.5
- C9-N8-C10: 124.8
- N8-C10-O11: 118.6

Cc1cc(NC(=O)c2nsc(C(=O)O)n2)c[nH]1:

bond: length (Å)
- C1-C2: 1.488
- C2:C3: 1.373
- C3:C4: 1.423
- C4-N5: 1.399
- N5-C6: 1.349
- C6=O7: 1.216
- C6-C8: 1.504
- C8:N9: 1.320
- N9:S10: 1.639
- S10:C11: 1.702
- C11-C12: 1.491
- C12=O13: 1.199
- C12-O14: 1.332
- C11:N15: 1.307
- C4:C16: 1.374
- C16:N17: 1.375
- N17:C2: 1.367
- N15:C8: 1.361
- C1-H18: 1.090
- C1-H19: 1.090
- C1-H20: 1.087
- C3-H21: 1.077
- N5-H22: 1.007
- O14-H23: 0.971
- C16-H24: 1.072
- N17-H25: 1.002

angle: value (degrees)
- C1-C2-C3: 130.7
- C1-C2-N17: 122.0
- C3-C2-N17: 107.2
- C2-C3-C4: 107.2
- C3-C4-N5: 123.8
- C3-C4-C16: 108.3
- N5-C4-C16: 128.0
- C4-N5-C6: 124.8
- N5-C6-O7: 125.6
- N5-C6-C8: 113.0
- O7-C6-C8: 121.4
- C6-C8-N9: 121.3
- C6-C8-N15: 120.2
- N9-C8-N15: 118.5